**Calculated enthalpies of isomers of C7H9NO (gas phase, 298.15 K, ±0.4 kcal/mol)**

isomer: ΔH relative to the lowest isomer listed (kcal/mol)
CCc1ccc(C=O)[nH]1: 0.0
Cc1ccc([C@H]2CO2)[nH]1: 28.3